# Calculated isomers of C7H11NO3 (isolated molecules, 298.15 K, ±0.2 kcal/mol)

isomer	ΔH relative to the lowest isomer listed (kcal/mol)
CO/C(CC(C)=O)=N\CC=O	2.6
CO/C(CC(C)=O)=N/CC=O	0.0